## Geometry and vibrations (computed, isolated molecules, Å, at the energy minimum)

### O=Cc1cc([N+](=O)[O-])cc(S)n1, C6H4N2O3S

Vibrational wavenumbers, cm⁻¹: 42, 92, 139, 147, 172, 185, 242, 265, 316, 372, 408, 487, 490, 543, 563, 689, 728, 759, 776, 893, 914, 916, 922, 967, 1002, 1020, 1099, 1177, 1256, 1292, 1371, 1386, 1427, 1452, 1595, 1619, 1647, 1768, 2718, 2990, 3232, 3245
Zero-point energy: 259 kJ/mol
Entropy at 298.15 K (vibrations below 60 cm^-1 counted as 60): 430.0 J/(mol K)
Rotational constants (GHz): 0.846, 0.727, 0.391

16
O=Cc1cc([N+](=O)[O-])cc(S)n1 C6H4N2O3S
C 0.111 0.761 -0.840
C 0.966 0.714 0.246
N 2.079 1.678 0.332
O 2.200 2.470 -0.587
H -1.542 -2.868 1.802
H 0.219 1.480 -1.636
N -1.096 -1.102 0.103
C 0.812 -0.212 1.255
O 2.800 1.613 1.315
H 1.490 -0.233 2.094
C -0.908 -0.182 -0.851
O -1.861 0.547 -2.901
H -2.643 -1.021 -1.886
C -1.889 -0.224 -1.974
S -0.483 -2.308 2.397
C -0.254 -1.113 1.133

### CO[C@@]1(NS(=O)(=O)[C@@H]2CCCCCS2)CCC[C@H]1[Si](C)(C)C, C15H31NO3S2Si

Vibrational wavenumbers, cm⁻¹: 18, 32, 41, 51, 57, 76, 111, 115, 131, 140, 147, 154, 167, 168, 176, 181, 188, 201, 206, 215, 218, 225, 247, 263, 272, 275, 302, 311, 316, 338, 353, 375, 449, 457, 486, 494, 497, 533, 549, 567, 612, 631, 655, 680, 682, 695, 699, 701, 717, 763, 767, 768, 774, 800, 835, 853, 858, 862, 868, 890, 894, 908, 919, 942, 963, 975, 983, 989, 1013, 1029, 1057, 1074, 1090, 1090, 1131, 1139, 1153, 1170, 1172, 1183, 1186, 1206, 1220, 1229, 1234, 1236, 1258, 1269, 1276, 1278, 1281, 1289, 1299, 1311, 1317, 1331, 1345, 1353, 1356, 1366, 1380, 1385, 1394, 1404, 1442, 1457, 1463, 1466, 1468, 1473, 1479, 1482, 1483, 1488, 1489, 1497, 1497, 1504, 1507, 1513, 1514, 1518, 3022, 3023, 3023, 3026, 3028, 3030, 3035, 3042, 3051, 3054, 3054, 3070, 3071, 3081, 3089, 3090, 3095, 3098, 3102, 3103, 3105, 3105, 3107, 3108, 3111, 3117, 3121, 3123, 3128, 3134, 3564
Zero-point energy: 1196 kJ/mol
Entropy at 298.15 K (vibrations below 60 cm^-1 counted as 60): 716.5 J/(mol K)
Rotational constants (GHz): 0.406, 0.154, 0.142

53
CO[C@@]1(NS(=O)(=O)[C@@H]2CCCCCS2)CCC[C@H]1[Si](C)(C)C C15H31NO3S2Si
C 0.587 -1.542 -0.762
O 2.916 0.973 1.019
H 2.121 -3.914 -2.631
H -0.380 1.048 -4.498
O -0.671 -1.464 -0.105
H -0.922 -3.328 0.784
Si -1.295 -0.415 -2.716
S 1.678 0.762 0.337
C 0.271 2.628 1.676
S 0.583 0.176 3.028
H -0.721 -0.561 -5.136
H 0.094 3.056 0.689
H -0.556 0.724 1.029
H -2.192 -2.645 -3.381
H 1.068 -0.113 -2.295
H 0.196 -2.730 -3.521
C 0.431 -0.989 -2.200
C -0.809 3.124 2.634
H -0.787 4.214 2.577
H 1.631 -3.361 -0.078
H -3.484 -1.483 -3.118
O 1.376 1.490 -0.856
H 2.841 -2.407 -2.051
C 1.899 -2.927 -2.229
C -1.088 0.218 -4.466
C 0.783 2.559 4.577
H 1.515 -1.666 -3.986
C -0.660 2.704 4.103
H -1.172 1.749 -1.527
C 0.994 -2.092 -3.131
H 2.402 1.651 3.385
H -1.716 -1.941 1.553
C 1.087 -2.984 -0.945
H -2.677 -2.226 -1.734
C 0.346 1.114 1.501
H -2.039 0.577 -4.864
H 0.212 -3.619 -1.102
H 0.777 2.478 5.665
H 1.248 2.995 1.995
C -1.937 0.981 -1.653
H 1.957 0.732 4.804
C -2.522 -1.829 -2.736
C 1.558 1.349 4.000
H 1.339 3.469 4.340
H -1.181 1.764 4.278
H -2.231 0.621 -0.667
H -1.153 3.453 4.726
H -2.809 1.442 -2.121
C -0.813 -2.275 1.049
H -1.790 2.817 2.266
H 0.028 -2.161 1.735
N 1.634 -0.837 -0.004
H 2.035 -1.359 0.764

### CO[C@@]1(NS(=O)(=O)[C@H]2CCCCCS2)CCC[C@@H]1[Si](C)(C)C, C15H31NO3S2Si

Vibrational wavenumbers, cm⁻¹: 21, 39, 45, 47, 58, 77, 95, 110, 114, 127, 147, 153, 160, 162, 171, 175, 188, 198, 203, 211, 214, 227, 241, 250, 257, 279, 284, 306, 322, 328, 356, 375, 420, 450, 464, 483, 502, 522, 569, 584, 612, 629, 642, 683, 695, 698, 698, 706, 728, 756, 759, 768, 788, 790, 808, 833, 858, 863, 867, 896, 907, 917, 931, 955, 963, 991, 1004, 1029, 1034, 1038, 1064, 1066, 1104, 1110, 1130, 1133, 1148, 1168, 1181, 1189, 1190, 1197, 1232, 1234, 1238, 1240, 1253, 1277, 1285, 1288, 1290, 1297, 1301, 1314, 1317, 1330, 1341, 1345, 1354, 1377, 1379, 1390, 1394, 1404, 1456, 1457, 1459, 1465, 1468, 1469, 1474, 1481, 1486, 1488, 1491, 1493, 1497, 1498, 1501, 1507, 1517, 1520, 2999, 3017, 3018, 3018, 3023, 3024, 3025, 3040, 3043, 3048, 3052, 3066, 3071, 3075, 3077, 3086, 3087, 3089, 3095, 3096, 3101, 3104, 3105, 3107, 3107, 3109, 3116, 3124, 3130, 3158, 3572
Zero-point energy: 1195 kJ/mol
Entropy at 298.15 K (vibrations below 60 cm^-1 counted as 60): 723.4 J/(mol K)
Rotational constants (GHz): 0.344, 0.176, 0.147

53
CO[C@@]1(NS(=O)(=O)[C@H]2CCCCCS2)CCC[C@@H]1[Si](C)(C)C C15H31NO3S2Si
H -0.124 -0.497 -3.395
H 0.148 -3.059 1.938
H 3.877 -1.868 0.986
C 0.772 -0.479 -2.771
H -1.202 -1.863 -0.136
H 3.000 -1.532 3.866
O 0.496 -0.054 -1.451
C 1.069 -2.487 1.833
H -5.210 -0.705 -1.019
H -3.241 1.544 1.224
H 4.991 -1.187 2.145
H 3.920 0.651 1.112
H 1.318 -2.479 0.771
H -2.611 2.868 -0.792
H 1.863 -0.453 0.261
H -1.002 3.966 -2.927
S 1.321 1.699 0.909
C -0.886 3.349 -2.038
C 0.233 2.321 -2.209
H 1.752 -3.532 3.581
H 4.119 -2.820 3.489
C -2.163 -1.829 -0.652
H -4.411 -0.315 -2.541
H -2.214 0.210 1.778
C -4.499 -0.027 -1.492
H -2.926 2.645 -2.501
H -0.656 4.009 -1.206
H 1.153 -1.494 -2.686
H -2.009 -2.185 -1.673
C -3.063 0.470 1.142
N -0.090 1.563 0.097
H -3.935 -0.035 1.564
H -0.809 1.204 0.709
H 1.218 2.697 -1.953
H -2.847 -2.519 -0.155
H 1.528 0.147 -3.246
C 2.184 -3.119 2.668
C 3.309 0.056 1.793
C 1.894 0.032 1.236
C -0.212 1.170 -1.301
Si -2.840 -0.090 -0.632
H 3.306 0.562 2.761
S 0.661 -0.783 2.289
O 2.278 2.306 0.039
H 2.578 -3.967 2.100
H -4.924 0.978 -1.457
O 0.991 2.286 2.168
C -1.711 1.056 -1.626
C 3.334 -2.193 3.064
H -1.740 0.634 -2.639
C 3.929 -1.336 1.942
C -2.167 2.527 -1.728
H 0.248 1.957 -3.237

### C=CCC/C(O)=C/NC(C)=O, C8H13NO2

Vibrational wavenumbers, cm⁻¹: 35, 44, 68, 75, 90, 134, 184, 250, 281, 301, 347, 382, 436, 469, 541, 560, 631, 636, 689, 735, 751, 827, 842, 850, 918, 932, 978, 1013, 1022, 1028, 1038, 1062, 1127, 1147, 1205, 1235, 1267, 1305, 1322, 1354, 1370, 1406, 1411, 1458, 1467, 1479, 1480, 1492, 1498, 1579, 1694, 1706, 1737, 3040, 3048, 3059, 3091, 3105, 3139, 3139, 3153, 3156, 3222, 3232, 3364, 3646
Zero-point energy: 534 kJ/mol
Entropy at 298.15 K (vibrations below 60 cm^-1 counted as 60): 463.1 J/(mol K)
Rotational constants (GHz): 2.112, 0.529, 0.501

24
C=CCC/C(O)=C/NC(C)=O C8H13NO2
C -1.401 -1.524 -3.215
H -1.254 2.426 -1.208
H -0.377 -0.239 3.024
N 0.135 -0.092 2.172
C 1.458 -0.357 2.221
C -1.193 1.339 -1.122
H -2.188 0.964 -0.885
H 1.612 0.985 0.308
H 2.596 0.042 3.965
H -1.651 -0.108 1.066
H -1.403 1.089 -3.251
C -0.649 -0.731 -2.452
H -1.318 -2.600 -3.164
H 0.263 1.178 -2.685
C -0.641 0.270 1.041
C 1.998 -0.774 3.563
O 2.201 -0.258 1.246
C -0.254 1.020 -0.003
H 0.058 -1.176 -1.760
C -0.722 0.763 -2.465
H 1.221 -1.031 4.280
H 2.655 -1.626 3.415
O 0.971 1.552 -0.175
H -2.116 -1.113 -3.915